Calculated positions (Å), relaxed positions (Å), forces (eV/Å, ±0.009) and work on the way back, half of force times distance (eV), distorted molecules. Atoms in the order of the SMILES, hydrogens last

C[C@@H]1O[C@H]1CO:

14
positions, relaxed positions, forces, work
C 0.135 2.109 -0.157 0.209 2.095 -0.219 1.734 -2.043 -0.972 0.109
C -0.197 0.591 -0.472 -0.132 0.651 -0.417 -0.458 5.234 11.691 0.464
O -1.332 0.127 0.303 -1.228 0.152 0.378 2.136 -0.658 0.396 0.118
C 0.118 -0.311 0.627 0.096 -0.344 0.625 -1.783 -1.573 -3.151 0.049
C 0.322 -1.788 0.326 0.270 -1.806 0.315 -0.294 -0.864 -0.594 0.019
O -0.429 -2.141 -0.852 -0.418 -2.181 -0.854 2.399 -0.815 -0.054 0.030
H 1.132 2.275 -0.705 1.198 2.308 -0.624 -0.779 -0.198 1.533 0.033
H -0.452 2.805 -0.721 -0.512 2.731 -0.731 -1.087 0.243 0.302 0.022
H 0.138 2.201 0.958 0.200 2.344 0.840 0.157 0.540 -1.235 0.116
H -0.145 0.418 -1.356 -0.158 0.292 -1.439 0.348 -2.942 -10.344 0.612
H 0.576 -0.018 1.504 0.526 -0.008 1.564 0.383 1.180 1.760 0.049
H 1.453 -2.089 0.087 1.325 -2.029 0.157 -2.529 0.763 0.799 0.213
H -0.130 -2.369 1.187 -0.072 -2.391 1.176 1.045 0.405 -0.698 0.030
H -1.307 -1.829 -0.796 -1.303 -1.811 -0.773 -1.273 0.730 0.566 0.011

Sum of the work: 1.873 eV. Energy above the relaxed shape: 1.809 eV

CC(=O)C[C@@H]1N[C@H]1OC(C)=O:

22
positions, relaxed positions, forces, work
C 2.350 1.567 0.304 2.337 1.531 0.265 -1.248 -2.110 -1.506 0.075
C 2.350 0.035 0.444 2.347 0.038 0.430 -2.655 2.010 1.991 -0.007
O 2.901 -0.716 -0.279 2.993 -0.698 -0.287 1.679 -1.502 -1.783 0.071
C 1.386 -0.527 1.516 1.437 -0.541 1.492 1.586 -0.944 -0.907 0.058
C 0.144 -1.160 0.851 0.188 -1.125 0.864 4.119 2.354 1.787 0.143
N 0.225 -2.058 -0.199 0.268 -2.134 -0.211 3.704 -5.074 -1.894 0.284
C -0.163 -0.803 -0.481 -0.204 -0.817 -0.519 -2.059 2.444 -2.131 0.066
O -1.570 -0.784 -0.793 -1.569 -0.772 -0.865 0.622 0.080 -0.622 0.023
C -2.097 0.426 -0.719 -2.120 0.453 -0.733 -0.232 2.119 0.161 0.030
C -3.549 0.471 -1.156 -3.559 0.445 -1.146 -0.154 -1.077 1.928 0.024
O -1.489 1.423 -0.339 -1.505 1.416 -0.349 -0.395 -1.171 -0.384 0.009
H 1.281 1.847 0.126 1.308 1.871 0.134 0.812 -0.052 0.006 0.010
H 2.636 1.969 1.223 2.717 2.000 1.173 0.715 0.964 1.275 0.012
H 2.983 1.768 -0.547 2.945 1.821 -0.585 0.142 0.635 0.046 0.013
H 1.127 0.257 2.194 1.142 0.227 2.206 -0.440 0.329 0.538 -0.005
H 2.045 -1.276 2.021 1.976 -1.327 2.022 -0.928 0.286 -0.039 0.025
H -0.559 -1.394 1.513 -0.617 -1.328 1.557 -3.062 -0.552 2.514 0.126
H 1.233 -2.296 -0.495 1.228 -2.227 -0.533 -2.134 0.625 0.464 0.018
H 0.460 -0.142 -1.085 0.401 -0.162 -1.129 -0.507 -0.030 0.195 0.011
H -3.993 -0.508 -0.767 -4.054 -0.452 -0.785 0.160 1.535 -0.391 0.042
H -4.009 1.397 -0.710 -4.046 1.336 -0.767 0.316 -1.186 -0.717 0.051
H -3.617 0.402 -2.224 -3.611 0.442 -2.234 -0.042 0.318 -0.532 0.009

Sum of the work: 1.089 eV. Energy above the relaxed shape: 1.060 eV